Calculated electron affinities of radicals (isolated molecules, 298.15 K, ±2 kJ/mol)

radical: anion; electron affinity (kJ/mol)
CC(=O)[CH]C(C)CN(C)C: CC(=O)[CH-]C(C)CN(C)C; 171.7
[CH2]C(=O)CC(C)CN(C)C: [CH2-]C(=O)CC(C)CN(C)C; 182.9
N#C[CH]C=CCS: N#C[CH-]C=CCS; 188.5
CN(C)C1COC(=O)[C]1CCO: CN(C)C1COC(=O)[C-]1CCO; 208.3
[O]c1ccc2nc(-c3ccccc3)[nH]c2c1: [O-]c1ccc2nc(-c3ccccc3)[nH]c2c1; 221.6
CN(C)C1COC(=O)C1CC[O]: CN(C)C1COC(=O)C1CC[O-]; 230.3
N#CCC=CC[S]: N#CCC=CC[S-]; 237.5
Oc1ccc2c(c1)[N]C(c1ccccc1)=N2: Oc1ccc2nc(-c3ccccc3)[n-]c2c1; 290.8
C#CC[N]C(=O)NCCl: C#CC[N-]C(=O)NCCl; 304.4
O=C(O)[CH]S(=O)(=O)NCF: O=C(O)[CH-]S(=O)(=O)NCF; 322.1
[O]B(O)C(Cl)Cl: [O-]B(O)C(Cl)Cl; 360.1
[C]#CCNC(=O)NCCl: [C-]#CCNC(=O)NCCl; 363.8
O=C(O)CS(=O)(=O)[N]CF: O=C(O)CS(=O)(=O)[N-]CF; 412.6
[O]C(=O)CS(=O)(=O)NCF: O=C([O-])CS(=O)(=O)NCF; 436.3